Conformers (calculated, gas phase, atoms numbered as in the SMILES, hydrogens last, ±0.004 eV):

**N[C@@H](S)C(=O)OCc1ccccc1**

| conformer | shape | relative energy (eV) |
| --- | --- | --- |
| 1 | H14-N1-C2-S3 -75°; N1-C2-S3-H17 65°; N1-C2-C4-O5 -37°; C2-C4-O6-C7 171°; C4-O6-C7-C8 -80° | 0.000 |
| 2 | H14-N1-C2-S3 47°; N1-C2-S3-H17 64°; N1-C2-C4-O5 -39°; C2-C4-O6-C7 177°; C4-O6-C7-C8 88° | 0.017 |
| 3 | H14-N1-C2-S3 -66°; N1-C2-S3-H17 67°; N1-C2-C4-O5 136°; C2-C4-O6-C7 -172°; C4-O6-C7-C8 89° | 0.053 |
| 4 | H14-N1-C2-S3 55°; N1-C2-S3-H17 64°; N1-C2-C4-O5 129°; C2-C4-O6-C7 -179°; C4-O6-C7-C8 175° | 0.079 |
| 5 | H14-N1-C2-S3 55°; N1-C2-S3-H17 -174°; N1-C2-C4-O5 150°; C2-C4-O6-C7 -175°; C4-O6-C7-C8 179° | 0.106 |

**N#CC[P@@H]CC1CC1**

| conformer | shape | relative energy (eV) |
| --- | --- | --- |
| 1 | C2-C3-P4-C5 -47°; C3-P4-C5-C6 -73°; P4-C5-C6-C7 92° | 0.000 |
| 2 | C2-C3-P4-C5 -48°; C3-P4-C5-C6 168°; P4-C5-C6-C7 -155° | 0.034 |
| 3 | C2-C3-P4-C5 -44°; C3-P4-C5-C6 -70°; P4-C5-C6-C7 -146° | 0.038 |
| 4 | C2-C3-P4-C5 68°; C3-P4-C5-C6 50°; P4-C5-C6-C7 -93° | 0.041 |
| 5 | C2-C3-P4-C5 61°; C3-P4-C5-C6 46°; P4-C5-C6-C7 77° | 0.069 |

**C=C(C)[C@@H]1O[C@@H]1NC(C)=O**

| conformer | shape | relative energy (eV) |
| --- | --- | --- |
| 1 | C1-C2-C4-O5 -3°; O5-C6-N7-C8 118°; C6-N7-C8-C9 -177° | 0.000 |
| 2 | C1-C2-C4-O5 0°; O5-C6-N7-C8 117°; C6-N7-C8-C9 -176° | 0.001 |
| 3 | C1-C2-C4-O5 -2°; O5-C6-N7-C8 92°; C6-N7-C8-C9 13° | 0.056 |
| 4 | C1-C2-C4-O5 129°; O5-C6-N7-C8 113°; C6-N7-C8-C9 -179° | 0.083 |
| 5 | C1-C2-C4-O5 158°; O5-C6-N7-C8 85°; C6-N7-C8-C9 7° | 0.132 |

**CC(C)(C)C[C@@](OC(F)(F)F)(c1ncccn1)c1cnco1**

| conformer | shape | relative energy (eV) |
| --- | --- | --- |
| 1 | C1-C2-C5-C6 -63°; C2-C5-C6-O7 -179°; C5-C6-O7-C8 -171°; C6-O7-C8-F9 79°; C5-C6-C12-N13 120° | 0.000 |
| 2 | C1-C2-C5-C6 -51°; C2-C5-C6-O7 -48°; C5-C6-O7-C8 -85°; C6-O7-C8-F9 -74°; C5-C6-C12-N13 54° | 0.050 |
| 3 | C1-C2-C5-C6 73°; C2-C5-C6-O7 -51°; C5-C6-O7-C8 -151°; C6-O7-C8-F9 72°; C5-C6-C12-N13 -119° | 0.087 |
| 4 | C1-C2-C5-C6 -52°; C2-C5-C6-O7 66°; C5-C6-O7-C8 156°; C6-O7-C8-F9 172°; C5-C6-C12-N13 -37° | 0.106 |
| 5 | C1-C2-C5-C6 174°; C2-C5-C6-O7 -57°; C5-C6-O7-C8 -81°; C6-O7-C8-F9 52°; C5-C6-C12-N13 58° | 0.123 |

**CC(=O)c1ccc([C@@H]2CO2)o1**

| conformer | shape | relative energy (eV) |
| --- | --- | --- |
| 1 | C1-C2-C4-C5 -180°; C6-C7-C8-C9 59° | 0.000 |
| 2 | C1-C2-C4-C5 179°; C6-C7-C8-C9 -17° | 0.028 |
| 3 | C1-C2-C4-C5 0°; C6-C7-C8-C9 59° | 0.039 |

**CSN1C[C@@H](c2ccccc2)CC1=O**

| conformer | shape | relative energy (eV) |
| --- | --- | --- |
| 1 | C1-S2-N3-C4 -96°; C4-C5-C6-C7 -118° | 0.000 |
| 2 | C1-S2-N3-C4 -97°; C4-C5-C6-C7 85° | 0.005 |
| 3 | C1-S2-N3-C4 106°; C4-C5-C6-C7 63° | 0.018 |
| 4 | C1-S2-N3-C4 99°; C4-C5-C6-C7 -134° | 0.025 |
| 5 | C1-S2-N3-C4 -95°; C4-C5-C6-C7 -39° | 0.031 |